Distorted molecules, calculated positions (Å) and forces (eV/Å, ±0.009). Atoms in the order of the SMILES, hydrogens last

COC(=O)[C@@H]1C=C[C@H](CC#N)C=C1

Energy above the relaxed shape: 1.30 eV

C1: at (3.16, -0.73, -2.44); force (0.02, 0.03, 0.02)
O2: at (2.42, 0.25, -1.72); force (0.04, -0.03, -0.04)
C3: at (1.11, -0.01, -1.61); force (0.04, 0.06, 0.07)
O4: at (0.57, -0.98, -2.09); force (-0.01, 0.01, -0.01)
C5: at (0.41, 1.05, -0.77); force (0.67, 0.15, -0.59)
C6: at (0.78, 0.84, 0.67); force (0.00, 0.01, -0.05)
C7: at (-0.11, 0.57, 1.63); force (0.43, -0.18, 0.93)
C8: at (-1.58, 0.43, 1.38); force (1.98, -0.44, 2.03)
C9: at (-2.06, -1.00, 1.70); force (-0.07, 0.00, -0.21)
C10: at (-1.82, -1.35, 3.10); force (0.03, 0.08, 0.02)
N11: at (-1.61, -1.59, 4.21); force (-0.01, 0.00, -0.04)
C12: at (-1.74, 0.76, 0.01); force (-11.21, -0.74, 0.81)
C13: at (-1.07, 1.02, -1.00); force (5.03, 1.07, -3.75)
H14: at (4.18, -0.36, -2.47); force (-0.02, -0.01, 0.01)
H15: at (3.12, -1.69, -1.93); force (0.00, -0.02, 0.00)
H16: at (2.76, -0.84, -3.44); force (0.00, 0.00, -0.02)
H17: at (0.82, 2.01, -1.10); force (0.08, 0.00, 0.02)
H18: at (1.83, 0.92, 0.92); force (-0.04, 0.00, 0.00)
H19: at (0.23, 0.42, 2.65); force (0.12, 0.02, 0.00)
H20: at (-2.11, 1.11, 2.06); force (-0.07, 0.08, -0.27)
H21: at (-1.54, -1.71, 1.06); force (0.00, 0.01, 0.01)
H22: at (-3.13, -1.08, 1.51); force (0.00, 0.02, -0.04)
H23: at (-3.01, 0.76, -0.27); force (3.26, -0.02, 0.82)
H24: at (-1.41, 1.21, -2.00); force (-0.28, -0.08, 0.26)

Cc1ccc(/C=C/C=C\C=C/C(F)(F)F)cc1

Energy above the relaxed shape: 0.27 eV

C1: at (4.22, 1.52, 3.67); force (-0.02, -0.01, 0.01)
C2: at (3.06, 1.46, 2.72); force (0.01, 0.03, 0.00)
C3: at (2.53, 2.61, 2.14); force (-0.04, -0.05, -0.03)
C4: at (1.45, 2.53, 1.26); force (0.03, -0.01, 0.03)
C5: at (0.88, 1.30, 0.92); force (-0.01, 0.03, 0.00)
C6: at (-0.24, 1.28, -0.02); force (0.00, -0.02, 0.00)
C7: at (-0.81, 0.20, -0.58); force (0.03, -0.02, 0.02)
C8: at (-1.90, 0.31, -1.50); force (-0.02, 0.03, -0.03)
C9: at (-2.52, -0.70, -2.16); force (0.03, -0.02, 0.01)
C10: at (-2.16, -2.09, -2.05); force (-0.06, 0.11, -0.03)
C11: at (-2.74, -3.11, -2.70); force (-0.14, -0.50, -0.20)
C12: at (-3.88, -2.95, -3.65); force (-0.82, -1.58, -0.94)
F13: at (-3.59, -2.15, -4.69); force (-0.21, -0.62, 0.22)
F14: at (-4.29, -4.25, -4.21); force (0.95, 3.09, 1.31)
F15: at (-4.97, -2.42, -3.07); force (0.28, -0.52, -0.35)
C16: at (1.42, 0.15, 1.51); force (0.02, 0.01, 0.01)
C17: at (2.48, 0.23, 2.38); force (-0.01, -0.01, 0.00)
H18: at (3.94, 1.11, 4.64); force (0.00, 0.00, -0.01)
H19: at (4.55, 2.55, 3.82); force (0.00, 0.01, 0.00)
H20: at (5.06, 0.94, 3.30); force (0.01, -0.01, -0.01)
H21: at (2.95, 3.57, 2.39); force (0.02, 0.02, 0.01)
H22: at (1.05, 3.44, 0.83); force (0.00, 0.00, -0.01)
H23: at (-0.63, 2.26, -0.30); force (-0.01, 0.01, 0.00)
H24: at (-0.43, -0.79, -0.34); force (0.00, 0.02, 0.00)
H25: at (-2.26, 1.32, -1.69); force (0.01, -0.02, 0.00)
H26: at (-3.33, -0.44, -2.83); force (-0.01, 0.01, 0.00)
H27: at (-1.34, -2.35, -1.39); force (-0.01, -0.02, -0.01)
H28: at (-2.41, -4.13, -2.57); force (-0.01, 0.03, 0.00)
H29: at (0.99, -0.82, 1.28); force (-0.01, -0.01, 0.00)
H30: at (2.87, -0.68, 2.83); force (0.00, 0.00, 0.00)